**Isomers, calculated (isolated molecules, 298.15 K)**

C8H13NO2 (±0.02 eV)

isomer: relative enthalpy (eV)
NC(=O)C1(C=O)CCCCC1: 0.000
NC(=O)[C@H]1C=CCC[C@H]1CO: 0.340
C=CCNC(=O)CCC(C)=O: 0.689
N#CC[C@H](CC=O)CCCO: 1.195
C=CCC(=O)/C=C(\O)N(C)C: 1.282
CC(=O)/C=C/N(C)CC(C)=O: 1.333
C=C[C@H](N/C=C\C)OC(C)=O: 1.397
CO[C@H](CN)Cc1ccco1: 1.829
C=C[C@H](N)C(=O)OCC1CC1: 1.961
C#CC[C@](N)(O)CCC(C)=O: 2.026
C#CCCC(=O)N(C)COC: 2.676
C=C[C@H]1CCCC[C@@H]1[N+](=O)[O-]: 3.386

C8H9NO3S2 (±0.01 eV)

C[S@](=O)CC(=O)O/N=C\c1cccs1: 0.000
C[S@](=O)CC(=O)O/N=C/c1cccs1: 0.002

C6H11N3O2S (±0.02 eV)

N#C[C@H]1CCCN[C@H]1S(N)(=O)=O: 0.000
CN(C)c1c[nH]cc1S(N)(=O)=O: 0.520

C16H27N2O3PS (±0.014 eV)

C[C@H]1C[C@@H](CCO)[C@@H]2[C@H](Oc3ccno3)CCS[C@]2(P(C)C)N1: 0.000
C[C@H]1C[C@H](CCO)[C@@H]2[C@H](Oc3ccno3)CCS[C@]2(P(C)C)N1: 0.249
C[C@H]1C[C@H](CCO)[C@H]2[C@H](Oc3ccno3)CCS[C@]2(P(C)C)N1: 0.334
C[C@H]1C[C@H](CCO)[C@@H]2[C@@H](Oc3ccno3)CCS[C@@]2(P(C)C)N1: 0.586

C9H12S (±0.02 eV)

CC(C)c1ccc(S)cc1: 0.000
CCc1cccc(SC)c1: 0.086
CC[C@H]1CCc2sccc21: 0.287
CC[C@H]1Cc2ccsc2C1: 0.292
CC(C)/C=C/c1cccs1: 0.639
C#CC[C@H]1C[C@@H]1/C=C/SC: 3.368

C10H18F3N3O3 (±0.013 eV)

CN(CN)[C@]1(C/C=N\O)CCO[C@]1(C)OC(F)(F)F: 0.000
CN(CN)[C@]1(C/C=N/O)CCO[C@@]1(C)OC(F)(F)F: 0.033
CN(CN)[C@]1(C/C=N/O)CCO[C@]1(C)OC(F)(F)F: 0.056
CN(CN)[C@]1(C/C=N\O)CCO[C@@]1(C)OC(F)(F)F: 0.068

C6H10F3NO (±0.02 eV)

O[C@H]1CCCCN1C(F)(F)F: 0.000
FC(F)(F)CC[C@H]1COCN1: 0.606

C11H12 (±0.009 eV)

C#C/C=C/C=C/C=C/C1CC1: 0.000
C#C/C=C/C=C\C=C\C1CC1: 0.061
C#C/C=C/C=C/C=C\C1CC1: 0.068
C#C/C=C/C=C\C=C/C1CC1: 0.130